A distorted molecule: calculated positions (Å) and forces (eV/Å, ±0.009); atoms in the order of the SMILES, hydrogens last

**[N-]=[N+]=N/C=C\CCO**

Energy above the relaxed shape: 0.192 eV

N1: at (-3.801, 0.537, -2.397); force (-0.009, 0.002, -0.010)
N2: at (-2.923, 0.326, -1.710); force (0.015, -0.003, 0.026)
N3: at (-2.045, 0.158, -0.859); force (-0.018, -0.001, -0.015)
C4: at (-0.864, -0.474, -1.324); force (-0.002, 0.005, -0.024)
C5: at (0.158, -0.718, -0.503); force (0.018, -0.014, -0.008)
C6: at (0.190, -0.362, 0.948); force (0.020, -0.028, 0.008)
C7: at (1.298, 0.622, 1.272); force (0.022, 0.140, 0.007)
O8: at (2.537, -0.003, 0.963); force (2.669, 2.216, 0.490)
H9: at (-0.836, -0.745, -2.373); force (0.001, 0.002, 0.011)
H10: at (1.032, -1.193, -0.925); force (-0.004, 0.006, 0.004)
H11: at (-0.765, 0.067, 1.250); force (0.007, 0.004, 0.006)
H12: at (0.356, -1.263, 1.542); force (-0.005, -0.005, 0.000)
H13: at (1.167, 1.532, 0.679); force (-0.010, -0.006, 0.010)
H14: at (1.254, 0.888, 2.330); force (-0.011, 0.004, 0.012)
H15: at (3.312, 0.692, 1.123); force (-2.692, -2.321, -0.519)